**Proton affinities, computed (gas phase, 298.15 K, from a machine-learned potential, ±0.5 kcal/mol)**

O=C(CS)C[N+](=O)[O-]:

| ion formed | atom | proton affinity (kcal/mol) |
| --- | --- | --- |
| O=[N+]([O-])CC(=[OH+])CS | O | 190.4 |
| O=C(C[SH2+])C[N+](=O)[O-] | S | 182.1 |

O=C(O)CC(=O)CBr:

| ion formed | atom | proton affinity (kcal/mol) |
| --- | --- | --- |
| O=C(CBr)CC(O)=[OH+] | O | 198.7 |
| O=C(O)CC(=[OH+])CBr | O | 198.7 |

O=C(O)CC(=O)CS:

| ion formed | atom | proton affinity (kcal/mol) |
| --- | --- | --- |
| O=C(O)CC(=[OH+])CS | O | 202.9 |
| O=C(O)CC(=O)C[SH2+] | S | 190.8 |